One bond to hydrogen stretched or pressed: calculated positions (Å) and forces (eV/Å, ±0.009); atoms in the order of the SMILES, hydrogens last

molecule	bond	relaxed length (Å)	length (Å)	force on H, away from its neighbour (eV/Å)	energy above the relaxed shape (eV)
N#Cc1ccc(C[C@H](F)C#N)cc1	C8–H18	1.090	0.959	6.393	0.368
C[C@H]1C(=O)N[C@@H]1C(N)=O	N8–H17	1.004	0.924	4.809	0.175
O=C1N[C@H]([SiH3])[C@H]1C1CC1	C9–H20	1.079	0.992	3.952	0.158
N#C[C@](O)(C[C@H]1CO1)c1ccco1	C5–H15	1.090	1.002	3.740	0.150
C[C@H](CC=O)OC(F)(F)F	C3–H16	1.092	0.962	6.275	0.360
C#CNC(=S)NC1CCC1	C7–H14	1.089	0.958	6.374	0.365

## N#Cc1ccc(C[C@H](F)C#N)cc1

N1: at (1.590, 3.818, 2.798); force (0.014, 0.030, 0.019)
C2: at (1.197, 2.883, 2.240); force (-0.009, -0.017, -0.010)
C3: at (0.705, 1.727, 1.548); force (-0.031, -0.033, -0.013)
C4: at (-0.670, 1.521, 1.429); force (0.025, 0.009, 0.007)
C5: at (-1.138, 0.400, 0.761); force (0.033, -0.019, -0.010)
C6: at (-0.251, -0.526, 0.210); force (-0.038, 0.028, 0.009)
C7: at (-0.777, -1.714, -0.547); force (0.091, -0.071, 0.020)
C8: at (-0.962, -1.398, -2.027); force (3.689, -4.827, 0.757)
F9: at (-1.568, -2.466, -2.651); force (-0.047, -0.149, -0.053)
C10: at (0.328, -1.139, -2.691); force (0.080, -0.064, 0.025)
N11: at (1.359, -0.935, -3.168); force (0.023, 0.011, -0.020)
C12: at (1.120, -0.310, 0.336); force (0.017, -0.014, -0.007)
C13: at (1.602, 0.808, 1.001); force (0.028, 0.027, 0.003)
H14: at (-1.358, 2.233, 1.861); force (-0.004, 0.006, -0.001)
H15: at (-2.204, 0.238, 0.675); force (-0.016, -0.001, 0.002)
H16: at (-0.104, -2.566, -0.458); force (-0.008, 0.002, 0.011)
H17: at (-1.753, -2.010, -0.166); force (-0.021, 0.002, 0.001)
H18: at (-1.525, -0.630, -2.141); force (-3.804, 5.084, -0.747)
H19: at (1.817, -1.016, -0.094); force (-0.005, 0.005, 0.007)
H20: at (2.665, 0.975, 1.097); force (-0.018, -0.008, -0.001)

## C[C@H]1C(=O)N[C@@H]1C(N)=O

C1: at (-0.774, 1.820, 1.049); force (0.000, -0.038, 0.012)
C2: at (-0.586, 0.701, 0.048); force (0.004, 0.011, 0.010)
C3: at (0.173, 1.080, -1.231); force (0.016, 0.002, -0.017)
O4: at (0.080, 1.935, -2.066); force (-0.006, -0.005, 0.009)
N5: at (1.093, 0.061, -1.042); force (-0.021, -0.010, 0.020)
C6: at (0.589, -0.293, 0.291); force (-0.003, -0.001, 0.014)
C7: at (0.170, -1.729, 0.509); force (0.050, 0.123, -0.038)
N8: at (0.066, -2.480, -0.611); force (1.574, 4.381, -0.352)
O9: at (-0.087, -2.132, 1.627); force (-0.006, -0.026, -0.021)
H10: at (0.172, 2.320, 1.251); force (0.010, 0.005, 0.003)
H11: at (-1.168, 1.431, 1.986); force (0.006, 0.009, -0.014)
H12: at (-1.469, 2.559, 0.656); force (-0.015, 0.014, -0.005)
H13: at (-1.524, 0.188, -0.166); force (0.002, 0.000, 0.001)
H14: at (2.043, 0.032, -1.378); force (0.012, 0.003, -0.005)
H15: at (1.230, 0.010, 1.118); force (-0.009, 0.006, -0.009)
H16: at (0.266, -2.083, -1.510); force (0.013, 0.038, 0.036)
H17: at (-0.247, -3.346, -0.537); force (-1.626, -4.512, 0.356)

## O=C1N[C@H]([SiH3])[C@H]1C1CC1

O1: at (0.727, 0.628, -2.429); force (0.006, 0.004, 0.008)
C2: at (0.521, 0.722, -1.247); force (-0.013, 0.006, 0.003)
N3: at (0.194, 1.778, -0.444); force (0.011, 0.012, -0.031)
C4: at (0.134, 1.004, 0.809); force (-0.022, -0.010, 0.003)
Si5: at (1.367, 1.517, 2.129); force (0.005, 0.010, 0.008)
C6: at (0.510, -0.249, -0.049); force (0.021, -0.011, 0.013)
C7: at (-0.495, -1.361, -0.095); force (-0.014, 0.067, -0.039)
C8: at (-1.781, -1.176, -0.852); force (0.034, -0.013, 0.015)
C9: at (-0.724, -2.111, -1.376); force (0.667, 3.765, -0.273)
H10: at (0.072, 2.755, -0.652); force (0.003, -0.020, 0.010)
H11: at (-0.886, 0.923, 1.193); force (0.007, 0.001, 0.002)
H12: at (1.281, 0.584, 3.271); force (-0.002, 0.001, 0.001)
H13: at (1.076, 2.887, 2.598); force (0.002, 0.002, 0.002)
H14: at (2.722, 1.476, 1.547); force (0.000, -0.005, -0.005)
H15: at (1.514, -0.630, 0.153); force (-0.018, 0.004, -0.004)
H16: at (-0.560, -1.941, 0.816); force (-0.002, -0.017, 0.011)
H17: at (-2.680, -1.603, -0.434); force (0.006, -0.008, 0.000)
H18: at (-1.921, -0.248, -1.386); force (-0.006, 0.030, -0.005)
H19: at (-0.168, -1.782, -2.241); force (-0.002, 0.069, 0.014)
H20: at (-0.891, -3.087, -1.316); force (-0.684, -3.883, 0.266)

## N#C[C@](O)(C[C@H]1CO1)c1ccco1

N1: at (-3.336, 1.507, -0.514); force (-0.007, 0.011, -0.004)
C2: at (-2.395, 0.935, -0.166); force (0.018, -0.012, 0.005)
C3: at (-1.153, 0.248, 0.258); force (-0.024, -0.036, 0.074)
O4: at (-1.505, -0.623, 1.306); force (-0.014, -0.017, -0.020)
C5: at (-0.152, 1.319, 0.728); force (-0.433, -2.395, 2.559)
C6: at (1.173, 0.703, 1.077); force (-0.035, -0.044, 0.051)
C7: at (1.825, 0.982, 2.354); force (-0.002, 0.019, 0.017)
O8: at (1.137, -0.258, 2.152); force (0.017, -0.016, 0.001)
C9: at (-0.599, -0.540, -0.895); force (0.002, 0.043, -0.011)
C10: at (-0.484, -1.869, -1.117); force (-0.023, -0.050, 0.035)
C11: at (0.142, -1.998, -2.400); force (0.032, 0.009, -0.043)
C12: at (0.354, -0.738, -2.847); force (-0.009, -0.032, 0.007)
O13: at (-0.091, 0.174, -1.936); force (-0.007, -0.004, 0.025)
H14: at (-0.711, -0.752, 1.842); force (0.002, 0.007, 0.002)
H15: at (-0.025, 1.998, 0.002); force (0.466, 2.529, -2.716)
H16: at (-0.587, 1.814, 1.596); force (-0.003, -0.044, 0.040)
H17: at (1.790, 0.383, 0.246); force (0.001, 0.002, -0.004)
H18: at (1.347, 1.659, 3.050); force (0.007, -0.009, -0.007)
H19: at (2.898, 0.885, 2.438); force (0.004, -0.001, -0.001)
H20: at (-0.812, -2.648, -0.453); force (0.009, 0.017, -0.017)
H21: at (0.396, -2.906, -2.917); force (-0.006, 0.016, 0.012)
H22: at (0.781, -0.332, -3.744); force (0.005, 0.006, -0.005)

## C[C@H](CC=O)OC(F)(F)F

C1: at (0.368, 1.667, 0.401); force (-0.028, 0.010, 0.015)
C2: at (0.020, 0.210, 0.214); force (0.058, 0.134, 0.003)
C3: at (0.399, -0.328, -1.152); force (2.567, 5.296, 0.909)
C4: at (1.880, -0.515, -1.331); force (0.029, 0.104, 0.015)
O5: at (2.699, -0.320, -0.466); force (0.034, -0.010, 0.006)
O6: at (-1.423, 0.108, 0.348); force (-0.016, -0.043, -0.002)
C7: at (-1.862, -0.896, 1.108); force (0.017, 0.015, -0.010)
F8: at (-1.459, -0.796, 2.381); force (-0.005, 0.003, -0.006)
F9: at (-1.441, -2.097, 0.676); force (0.000, 0.017, -0.011)
F10: at (-3.183, -0.891, 1.091); force (0.008, -0.009, 0.002)
H11: at (-0.162, 2.271, -0.335); force (0.012, -0.006, 0.004)
H12: at (0.078, 2.000, 1.395); force (0.007, -0.001, -0.001)
H13: at (1.440, 1.809, 0.279); force (-0.005, -0.010, 0.001)
H14: at (0.492, -0.390, 0.989); force (0.000, -0.014, 0.016)
H15: at (0.032, 0.332, -1.943); force (0.052, 0.096, 0.021)
H16: at (-0.016, -1.183, -1.304); force (-2.732, -5.568, -0.952)
H17: at (2.194, -0.868, -2.328); force (0.002, -0.016, -0.008)

## C#CNC(=S)NC1CCC1

C1: at (3.283, 2.043, -0.475); force (-0.024, 0.008, -0.002)
C2: at (2.135, 2.411, -0.437); force (-0.023, 0.004, -0.002)
N3: at (0.837, 2.752, -0.380); force (-0.004, 0.002, -0.006)
C4: at (-0.188, 1.873, -0.071); force (0.032, -0.014, 0.021)
S5: at (-1.753, 2.416, -0.020); force (-0.003, -0.014, 0.001)
N6: at (0.205, 0.619, 0.168); force (0.090, 0.013, -0.051)
C7: at (-0.714, -0.448, 0.482); force (3.895, -1.944, -4.284)
C8: at (-0.085, -1.796, 0.862); force (0.038, -0.036, -0.038)
C9: at (-1.263, -2.477, 0.127); force (0.017, -0.030, -0.007)
C10: at (-1.479, -1.160, -0.651); force (0.078, -0.036, -0.123)
H11: at (4.301, 1.749, -0.514); force (0.036, -0.010, 0.000)
H12: at (0.547, 3.696, -0.569); force (0.004, -0.003, 0.005)
H13: at (1.184, 0.397, 0.066); force (0.003, 0.012, -0.026)
H14: at (-1.325, -0.137, 1.151); force (-4.072, 2.044, 4.457)
H15: at (0.071, -2.006, 1.917); force (-0.003, 0.008, 0.003)
H16: at (0.849, -1.953, 0.319); force (-0.018, -0.004, 0.007)
H17: at (-1.044, -3.374, -0.446); force (-0.004, 0.009, 0.005)
H18: at (-2.088, -2.680, 0.805); force (-0.011, -0.003, 0.011)
H19: at (-0.895, -1.143, -1.572); force (-0.023, -0.014, 0.016)
H20: at (-2.491, -0.825, -0.854); force (-0.008, 0.007, 0.013)